**Isomers of C14H20N4O2S (computed, isolated molecules, 298.15 K, ±1.3 kJ/mol)**

isomer: ΔH relative to the lowest isomer listed (kJ/mol)
C[C@H](C#CN1CO[C@H]2COCCCN[C@@H]2C1)c1cnns1: 16.3
C[C@H](C#CN1CO[C@@H]2COCCCN[C@H]2C1)c1cnns1: 3.3
C[C@H](C#CN1CO[C@H]2COCCCN[C@H]2C1)c1cnns1: 1.6
C[C@H](C#CN1CO[C@@H]2COCCCN[C@@H]2C1)c1cnns1: 0.0